Enthalpies of homolysis of CS(=O)(=O)C(=O)CCC=O (computed, gas phase, 298.15 K, some bonds left out, ±0.5 kcal/mol)

bond  radicals formed                  enthalpy of homolysis (kcal/mol)
C-H   [CH2]S(=O)(=O)C(=O)CCC=O + [H]   105.3
C-H   CS(=O)(=O)C(=O)[CH]CC=O + [H]    93.9
C-H   CS(=O)(=O)C(=O)C[CH]C=O + [H]    93.1
C-H   CS(=O)(=O)C(=O)CC[C]=O + [H]     90.4
C-C   [CH2]CC(=O)S(C)(=O)=O + [CH]=O   84.1
C-C   [CH2]C(=O)S(C)(=O)=O + [CH2]C=O  78.1
C-S   [CH3] + O=CCCC(=O)[S](=O)=O      68.9
C-S   C[S](=O)=O + O=[C]CCC=O          59.7